# Conformers, computed (isolated molecules, atoms numbered as in the SMILES, hydrogens last, from a machine-learned potential, ±0.004 eV)

## C=Cc1cnc(NC(C)=O)nc1

conformer  shape                                                 energy above the lowest (eV)
1          C1-C2-C3-C4 -13°; N5-C6-N7-C8 178°; C6-N7-C8-C9 1°    0.000
2          C1-C2-C3-C4 167°; N5-C6-N7-C8 -180°; C6-N7-C8-C9 -2°  0.004
3          C1-C2-C3-C4 11°; N5-C6-N7-C8 -176°; C6-N7-C8-C9 178°  0.168
4          C1-C2-C3-C4 2°; N5-C6-N7-C8 -14°; C6-N7-C8-C9 179°    0.170

## C=Cc1cnc(SC)nc1

conformer  shape                              energy above the lowest (eV)
1          C1-C2-C3-C4 7°; N5-C6-S7-C8 -179°  0.000
2          C1-C2-C3-C4 13°; N5-C6-S7-C8 0°    0.006

## C=Cc1ncc(CN)cn1

conformer  shape                                                   energy above the lowest (eV)
1          C1-C2-C3-N4 -180°; C5-C6-C7-N8 -49°; C6-C7-N8-H17 -66°  0.000
2          C1-C2-C3-N4 0°; C5-C6-C7-N8 89°; C6-C7-N8-H17 58°       0.010